Calculated conformers (gas phase, atoms numbered as in the SMILES, hydrogens last, machine-learned potential, ±0.1 kcal/mol)

N#Cc1ccc(/C=C/C(=O)OCCF)cc1

conformer: shape | relative energy (kcal/mol)
1: C5-C6-C7-C8 0°; C7-C8-C9-O10 -1°; C8-C9-O11-C12 180°; C9-O11-C12-C13 -81°; O11-C12-C13-F14 -66° | 0.00
2: C5-C6-C7-C8 -6°; C7-C8-C9-O10 -1°; C8-C9-O11-C12 179°; C9-O11-C12-C13 -180°; O11-C12-C13-F14 69° | 0.25
3: C5-C6-C7-C8 -178°; C7-C8-C9-O10 -176°; C8-C9-O11-C12 -178°; C9-O11-C12-C13 -177°; O11-C12-C13-F14 -68° | 0.77
4: C5-C6-C7-C8 0°; C7-C8-C9-O10 -1°; C8-C9-O11-C12 179°; C9-O11-C12-C13 83°; O11-C12-C13-F14 175° | 1.08

N#Cc1ccc(/C=C\C(=O)OCCF)cc1

1: C5-C6-C7-C8 43°; C7-C8-C9-O10 -161°; C8-C9-O11-C12 -179°; C9-O11-C12-C13 77°; O11-C12-C13-F14 63° | 0.00
2: C5-C6-C7-C8 37°; C7-C8-C9-O10 2°; C8-C9-O11-C12 -179°; C9-O11-C12-C13 82°; O11-C12-C13-F14 67° | 0.17
3: C5-C6-C7-C8 137°; C7-C8-C9-O10 171°; C8-C9-O11-C12 178°; C9-O11-C12-C13 -167°; O11-C12-C13-F14 69° | 0.18
4: C5-C6-C7-C8 142°; C7-C8-C9-O10 2°; C8-C9-O11-C12 179°; C9-O11-C12-C13 81°; O11-C12-C13-F14 66° | 0.26
5: C5-C6-C7-C8 148°; C7-C8-C9-O10 3°; C8-C9-O11-C12 178°; C9-O11-C12-C13 -179°; O11-C12-C13-F14 69° | 0.39

N#CC[C@@H]1COC(=O)[C@@H]1c1ccc([N+](=O)[O-])cc1

1: C2-C3-C4-C5 -65°; C7-C9-C10-C11 -21°; C12-C13-N14-O15 180° | 0.00
2: C2-C3-C4-C5 -178°; C7-C9-C10-C11 -32°; C12-C13-N14-O15 -3° | 0.23
3: C2-C3-C4-C5 -60°; C7-C9-C10-C11 148°; C12-C13-N14-O15 179° | 1.06
4: C2-C3-C4-C5 54°; C7-C9-C10-C11 160°; C12-C13-N14-O15 -178° | 1.41

N#CC[C@@H]1COC(=O)[C@H]1c1ccc([N+](=O)[O-])cc1

1: C2-C3-C4-C5 63°; C7-C9-C10-C11 40°; C12-C13-N14-O15 -178° | 0.00
2: C2-C3-C4-C5 -61°; C7-C9-C10-C11 47°; C12-C13-N14-O15 2° | 1.05
3: C2-C3-C4-C5 177°; C7-C9-C10-C11 19°; C12-C13-N14-O15 -179° | 1.41
4: C2-C3-C4-C5 -176°; C7-C9-C10-C11 -130°; C12-C13-N14-O15 -178° | 1.99
5: C2-C3-C4-C5 -65°; C7-C9-C10-C11 109°; C12-C13-N14-O15 -2° | 2.33

FC(F)/C=C/C=C/c1ccco1

1: F1-C2-C4-C5 122°; C4-C5-C6-C7 -180°; C6-C7-C8-C9 -180° | 0.00
2: F1-C2-C4-C5 121°; C4-C5-C6-C7 -180°; C6-C7-C8-C9 0° | 1.26
3: F1-C2-C4-C5 119°; C4-C5-C6-C7 28°; C6-C7-C8-C9 -177° | 2.97
4: F1-C2-C4-C5 8°; C4-C5-C6-C7 32°; C6-C7-C8-C9 -178° | 3.73
5: F1-C2-C4-C5 123°; C4-C5-C6-C7 -29°; C6-C7-C8-C9 -11° | 4.43

FC(F)/C=C/C=C\c1ccco1

1: F1-C2-C4-C5 121°; C4-C5-C6-C7 180°; C6-C7-C8-C9 -180° | 0.00
2: F1-C2-C4-C5 8°; C4-C5-C6-C7 -179°; C6-C7-C8-C9 -179° | 0.86
3: F1-C2-C4-C5 121°; C4-C5-C6-C7 -172°; C6-C7-C8-C9 26° | 1.43
4: F1-C2-C4-C5 -120°; C4-C5-C6-C7 -42°; C6-C7-C8-C9 177° | 5.07
5: F1-C2-C4-C5 -126°; C4-C5-C6-C7 46°; C6-C7-C8-C9 7° | 5.07